# Computed isomers of C7H14N2 (gas phase, 298.15 K, from a machine-learned potential, ±0.018 eV)

{"isomer": "CC(C)C[C@@H](C#N)CN", "enthalpy_above_the_lowest_of_these_ev": 0.000}
{"isomer": "CC(C)[C@@H](CN)CC#N", "enthalpy_above_the_lowest_of_these_ev": 0.036}